Calculated reaction enthalpies from bond strengths (isolated molecules, 298.15 K, bond dissociation enthalpies in kJ/mol, machine-learned potential, ±2 kJ/mol)

COC(=O)c1cnccc1[N+](=O)[O-] + S (hydrogen sulfide) -> O=[N+]([O-])c1ccncc1S + COC=O (methyl formate)
Broken: C-C in COC(=O)c1cnccc1[N+](=O)[O-] 436, S-H in S (hydrogen sulfide) 380
Formed: C-S in O=[N+]([O-])c1ccncc1S 369, C-H in COC=O (methyl formate) 416
ΔH = 816 - 785 = 31 kJ/mol